**Isomers (calculated, isolated molecules, 298.15 K)**

**C13H17N (±1 kJ/mol)**

isomer: relative enthalpy (kJ/mol)
CN(/C=C/c1ccccc1)CC1CC1: 0.0
CN(/C=C\c1ccccc1)CC1CC1: 19.5

**C9H13F2N5O2 (±3 kJ/mol)**

CCOC(F)(F)NC(=O)[C@@H](C)Nc1nccnn1: 0.0
COC(=O)c1nc(C(F)(F)[C@@H](N)NN)cnc1C: 59.0
C[C@@]1(Oc2nnnc(NN)c2C(F)F)CCCO1: 226.2

**C13H17F3N2 (±1.2 kJ/mol)**

CN(C)CN(C)/C=C/c1ccc(C(F)(F)F)cc1: 0.0
CN(C)CN(C)/C=C\c1ccc(C(F)(F)F)cc1: 21.0

**C10H12O3S (±1 kJ/mol)**

C[S@@](=O)C/C(O)=C\Oc1ccccc1: 0.0
C[S@@](=O)C/C(O)=C/Oc1ccccc1: 0.8